## Reaction thermochemistry, computed (gas phase, 298.15 K, machine-learned potential, ±0.7 kcal/mol)

reaction: ΔH (kcal/mol), ΔG (kcal/mol)
NC(=O)c1cnccc1C1CC1 + O[N+](=O)[O-] ⇌ NC(=O)c1cncc([N+](=O)[O-])c1C1CC1 + O: -24.0, -22.8
NC(=O)c1cnccc1C1CC1 + ClCl ⇌ NC(=O)c1c(C2CC2)ccnc1Cl + Cl: -29.1, -28.6
NC(=O)c1cnccc1C1CC1 + [H][H] ⇌ CCCc1ccncc1C(N)=O: -36.5, -28.9
NC(=O)c1cnccc1C1CC1 + ClCl ⇌ NC(=O)c1cnccc1C1CC1Cl + Cl: -28.2, -27.3
NC(=O)c1cnccc1C1CC1 + O[N+](=O)[O-] ⇌ NC(=O)c1c(C2CC2)ccnc1[N+](=O)[O-] + O: -25.2, -24.0
NC(=O)c1cnccc1C1CC1 + O ⇌ N + O=C(O)c1cnccc1C1CC1: 1.6, 1.6
NC(=O)c1cnccc1C1CC1 + [H][H] ⇌ CC(C)c1ccncc1C(N)=O: -36.6, -28.7
NC(=O)c1cnccc1C1CC1 + C ⇌ Cc1cnccc1C1CC1 + NC=O: 6.7, 3.9
Cc1cccc(C(=O)NCCc2ccccc2)c1 + C ⇌ CCc1ccccc1 + CNC(=O)c1cccc(C)c1: 6.5, 2.4
Cc1cccc(C(=O)NCCc2ccccc2)c1 + O ⇌ Cc1cccc(C(=O)O)c1 + NCCc1ccccc1: 6.6, 4.1
Cc1cccc(C(=O)NCCc2ccccc2)c1 + O[N+](=O)[O-] ⇌ Cc1ccc([N+](=O)[O-])c(C(=O)NCCc2ccccc2)c1 + O: -26.5, -24.7
Cc1cccc(C(=O)NCCc2ccccc2)c1 + C ⇌ Cc1cccc(C)c1 + O=CNCCc1ccccc1: 9.3, 5.3
Cc1cccc(C(=O)NCCc2ccccc2)c1 + O[N+](=O)[O-] ⇌ Cc1cccc(C(=O)NCCc2ccc([N+](=O)[O-])cc2)c1 + O: -30.8, -29.1
Cc1cccc(C(=O)NCCc2ccccc2)c1 + ClCl ⇌ Cc1cccc(C(=O)NCC(Cl)c2ccccc2)c1 + Cl: -29.8, -29.1
Cc1cccc(C(=O)NCCc2ccccc2)c1 + ClCl ⇌ Cc1cc(C(=O)NCCc2ccccc2)ccc1Cl + Cl: -30.3, -29.0
Cc1cccc(C(=O)NCCc2ccccc2)c1 + ClCl ⇌ Cc1cccc(C(=O)NCCc2ccccc2Cl)c1 + Cl: -29.2, -28.5
CC(=O)OC1CCC(CO)CC1 ⇌ CC(=O)OC1CCC(C=O)CC1 + [H][H]: 16.9, 8.2
CC(=O)OC1CCC(CO)CC1 ⇌ C=C1CCC(OC(C)=O)CC1 + O: 6.9, -4.2
CC(=O)OC1CCC(CO)CC1 + ClCl ⇌ CC(=O)OC1(Cl)CCC(CO)CC1 + Cl: -29.7, -28.5
CC(=O)OC1CCC(CO)CC1 + ClCl ⇌ CC(=O)OC1CCC(C(O)Cl)CC1 + Cl: -34.8, -33.9
CC(=O)OC1CCC(CO)CC1 + O ⇌ CC(=O)O + OCC1CCC(O)CC1: 4.2, 2.7
CC(=O)OC1CCC(CO)CC1 + C ⇌ CC(=O)OC1CCC(C)CC1 + CO: 5.1, 3.1
CC(C)C1CN(C(C)C)CCO1 + ClCl ⇌ CC(C)C1CN(C(C)(C)Cl)CCO1 + Cl: -36.8, -35.8
CC(C)C1CN(C(C)C)CCO1 + C ⇌ CC + CCC1CN(C(C)C)CCO1: 3.6, 2.4
CC(=O)NC(C)(C)CCl + O ⇌ CC(=O)NC(C)(C)CO + Cl: 4.2, 5.2
CC(=O)NC(C)(C)CCl + C ⇌ CC(=O)NC(C)(C)C + CCl: 5.2, 3.6
CC(=O)NC(C)(C)CCl + ClCl ⇌ CC(C)(CCl)NC(=O)CCl + Cl: -27.0, -25.8
CC(=O)NC(C)(C)CCl + ClCl ⇌ CC(=O)NC(C)(C)C(Cl)Cl + Cl: -26.4, -25.7
CC(=O)NC(C)(C)CCl + O ⇌ CC(=O)O + CC(C)(N)CCl: 4.0, 2.5
CP(C)C1C=CCC1 + Cl ⇌ CP(C)C1CCC(Cl)C1: -13.8, -3.2
CP(C)C1C=CCC1 + ClCl ⇌ CP(CCl)C1C=CCC1 + Cl: -27.7, -27.0
CP(C)C1C=CCC1 + O ⇌ CP(C)C1CCCC1O: -9.2, 2.0
CP(C)C1C=CCC1 + Cl ⇌ CP(C)C1CCCC1Cl: -14.3, -3.4
CP(C)C1C=CCC1 + Br ⇌ CP(C)C1CCC(Br)C1: -16.7, -5.8
CP(C)C1C=CCC1 + Br ⇌ CP(C)C1CCCC1Br: -16.3, -5.3
CP(C)C1C=CCC1 + O ⇌ CP(C)C1CCC(O)C1: -8.9, 2.3
CP(C)C1C=CCC1 + ClCl ⇌ CP(C)C1C=CC(Cl)C1 + Cl: -31.1, -30.7